Enthalpies of isomers (calculated, isolated molecules, 298.15 K)

**C4H5FO2S2 (±0.8 kJ/mol)**

isomer	ΔH relative to the lowest isomer listed (kJ/mol)
O=C(O)[C@H]1CS[C@@H](F)S1	1.4
O=C(O)[C@H]1CS[C@H](F)S1	0.0

**C12H11F3O2 (±1.1 kJ/mol)**

isomer	ΔH relative to the lowest isomer listed (kJ/mol)
O=C[C@H](Cc1ccc(C(F)(F)F)cc1)[C@@H]1CO1	2.4
O=C[C@H](Cc1ccc(C(F)(F)F)cc1)[C@H]1CO1	0.0

**C11H11N3O2 (±1.1 kJ/mol)**

isomer	ΔH relative to the lowest isomer listed (kJ/mol)
CN(c1ccc(/C=N\O)cc1)c1ccno1	8.2
CN(c1ccc(/C=N/O)cc1)c1ccno1	0.0

**C11H14O3 (±3 kJ/mol)**

isomer	ΔH relative to the lowest isomer listed (kJ/mol)
C=C[C@H](CCO)O/C=C\c1ccco1	162.3
CC(C)CC(=O)C(=O)Cc1ccco1	26.5
CC(C)/C(O)=C/C(=O)Cc1ccco1	0.0

**C7H13NO3S (±0.9 kJ/mol)**

isomer	ΔH relative to the lowest isomer listed (kJ/mol)
NS(=O)(=O)[C@H]1C[C@@H]2COCC[C@H]21	43.0
NS(=O)(=O)[C@H]1C[C@H]2COCC[C@@H]21	33.6
NS(=O)(=O)[C@H]1C[C@H]2COCC[C@H]21	8.1
NS(=O)(=O)[C@H]1C[C@@H]2COCC[C@@H]21	0.0

**C9H15N5O (±1 kJ/mol)**

isomer	ΔH relative to the lowest isomer listed (kJ/mol)
NC[C@H]1CCCc2[nH]cnc2N1/C=N\O	11.4
NC[C@H]1CCCc2[nH]cnc2N1/C=N/O	0.0